Effects of one substituent, computed (isolated molecules, 298.15 K, machine-learned potential, ±0.7 kcal/mol):

**Bond dissociation enthalpy**

substituent,molecule,product,bond dissociation enthalpy (kcal/mol)
silyl,CC(=O)NCN(C=O)C[SiH3],CC(=O)NCN([CH][SiH3])C=O + [H],88.4
acetyl,CC(=O)CN(C=O)CNC(C)=O,CC(=O)[CH]N(C=O)CNC(C)=O + [H],89.1
H,CC(=O)NCN(C)C=O,[CH2]N(C=O)CNC(C)=O + [H],94.5
aminomethyl,CC(=O)NCN(C=O)CCN,CC(=O)NCN([CH]CN)C=O + [H],95.2
cyanomethyl,CC(=O)NCN(C=O)CCC#N,CC(=O)NCN([CH]CC#N)C=O + [H],95.9
tert-butyl,CC(=O)NCN(C=O)CC(C)(C)C,CC(=O)NCN([CH]C(C)(C)C)C=O + [H],98.1

substituent,molecule,product,bond dissociation enthalpy (kcal/mol)
carbamoyl,N#CCCC(=O)SCC(N)=O,N#CC[CH]C(=O)SCC(N)=O + [H],93.9
4-(trifluoromethyl)phenyl,N#CCCC(=O)SCc1ccc(C(F)(F)F)cc1,N#CC[CH]C(=O)SCc1ccc(C(F)(F)F)cc1 + [H],94.3
fluoromethyl,N#CCCC(=O)SCCF,N#CC[CH]C(=O)SCCF + [H],94.3
carboxy,N#CCCC(=O)SCC(=O)O,N#CC[CH]C(=O)SCC(=O)O + [H],94.3
H,CSC(=O)CCC#N,CSC(=O)[CH]CC#N + [H],94.3
acetyl,CC(=O)CSC(=O)CCC#N,CC(=O)CSC(=O)[CH]CC#N + [H],94.4
methylthio,CSCSC(=O)CCC#N,CSCSC(=O)[CH]CC#N + [H],94.7
cyclobutyl,N#CCCC(=O)SCC1CCC1,N#CC[CH]C(=O)SCC1CCC1 + [H],94.9

**Esterification with methanol with CO**

substituent,molecule,product,reaction enthalpy (kcal/mol)
dihydroxyboryl,N#CCN(B(O)O)C(=O)O,COC(=O)N(CC#N)B(O)O + O,-5.3
cyanomethyl,N#CCN(CC#N)C(=O)O,COC(=O)N(CC#N)CC#N + O,-5.1
propynyl,CC#CN(CC#N)C(=O)O,CC#CN(CC#N)C(=O)OC + O,-5.0
trimethylsilyl,C[Si](C)(C)N(CC#N)C(=O)O,COC(=O)N(CC#N)[Si](C)(C)C + O,-4.8
4-chlorophenyl,N#CCN(C(=O)O)c1ccc(Cl)cc1,COC(=O)N(CC#N)c1ccc(Cl)cc1 + O,-4.7
propargyl,C#CCN(CC#N)C(=O)O,C#CCN(CC#N)C(=O)OC + O,-4.7
H,N#CCNC(=O)O,COC(=O)NCC#N + O,-4.6
phenyl,N#CCN(C(=O)O)c1ccccc1,COC(=O)N(CC#N)c1ccccc1 + O,-4.6
2-thienyl,N#CCN(C(=O)O)c1cccs1,COC(=O)N(CC#N)c1cccs1 + O,-4.3
methoxycarbonyl,COC(=O)N(CC#N)C(=O)O,COC(=O)N(CC#N)C(=O)OC + O,0.9